**Calculated bond strengths of CSCNS(=O)(=O)c1cccc(CO)c1 (isolated molecules, 298.15 K, ±0.6 kcal/mol)**

bond	radicals formed	bond dissociation enthalpy (kcal/mol)
C-S	[CH3] + O=S(=O)(NC[S])c1cccc(CO)c1	75.7
C-S	C[S] + [CH2]NS(=O)(=O)c1cccc(CO)c1	69.3
C-N	[CH2]SC + [NH]S(=O)(=O)c1cccc(CO)c1	82.4
N-S	CSC[NH] + O=[S](=O)c1cccc(CO)c1	74.0
C-S	CSCN[S](=O)=O + OCc1c[c]ccc1	85.3
C-C	CSCNS(=O)(=O)c1c[c]ccc1 + [CH2]O	99.6
C-O	[CH2]c1cccc(S(=O)(=O)NCSC)c1 + [OH]	81.4
C-H	[CH2]SCNS(=O)(=O)c1cccc(CO)c1 + [H]	95.5
C-H	CS[CH]NS(=O)(=O)c1cccc(CO)c1 + [H]	90.6
N-H	CSC[N]S(=O)(=O)c1cccc(CO)c1 + [H]	102.8
C-H	CSCNS(=O)(=O)c1[c]ccc(CO)c1 + [H]	114.6
C-H	CSCNS(=O)(=O)c1c[c]cc(CO)c1 + [H]	113.1
C-H	CSCNS(=O)(=O)c1cc[c]c(CO)c1 + [H]	113.3
C-H	CSCNS(=O)(=O)c1cccc([CH]O)c1 + [H]	82.9
O-H	CSCNS(=O)(=O)c1cccc(C[O])c1 + [H]	105.2
C-H	CSCNS(=O)(=O)c1[c]c(CO)ccc1 + [H]	114.1